**Interaction energies, calculated (gas phase, molecules kept rigid in the shapes that they have in contact, zero with the same shapes far apart, ±0.1 kcal/mol)**

**C=CC[S@@](C)=O and O, O···H**

distance (Å)  interaction energy (kcal/mol)
1.44          -3.8
1.64          -9.0
1.84          -10.1
2.04          -9.6
2.24          -8.4
2.54          -6.4
2.84          -4.8
3.34          -3.0
3.84          -1.9
4.84          -0.8
5.84          -0.5
7.84          -0.2

**CSSCCF and Nc1ccccc1, C···C**

distance (Å)  interaction energy (kcal/mol)
3.25          -4.3
3.45          -6.8
3.65          -7.3
3.85          -7.0
4.05          -6.3
4.35          -5.0
4.65          -3.9
5.15          -2.5
5.65          -1.6
6.65          -0.7
7.65          -0.3
9.65          -0.1

**C/C(O)=N/O and O=c1cc[nH]c(=O)[nH]1, N···H**

distance (Å)  interaction energy (kcal/mol)
1.44          -5.1
1.64          -14.5
1.84          -16.5
2.04          -15.4
2.24          -13.2
2.54          -9.7
2.84          -6.8
3.34          -3.8
3.84          -2.2
4.84          -0.8
5.84          -0.3
7.84          -0.1

**CC1C=C1 and CCl, C···Cl**

distance (Å)  interaction energy (kcal/mol)
3.30          -0.8
3.50          -1.9
3.70          -2.2
3.90          -2.1
4.10          -1.8
4.40          -1.3
4.70          -1.0
5.20          -0.6
5.70          -0.3
6.70          -0.1
7.70          -0.1
9.70          0.0

**CC(C)CCO and NC=O, H···O**

distance (Å)  interaction energy (kcal/mol)
1.51          -4.7
1.71          -9.7
1.91          -10.8
2.11          -10.2
2.31          -8.9
2.61          -6.8
2.91          -5.0
3.41          -3.0
3.91          -1.8
4.91          -0.8
5.91          -0.4
7.91          -0.2

**CC(=O)[C@@H](F)Cl and O=c1cc[nH]c(=O)[nH]1, O···H**

distance (Å)  interaction energy (kcal/mol)
1.50          -3.9
1.70          -9.9
1.90          -11.2
2.10          -10.5
2.30          -9.1
2.60          -7.0
2.90          -5.2
3.40          -3.2
3.90          -2.1
4.90          -1.0
5.90          -0.5
7.90          -0.2